Calculated enthalpies of homolysis (gas phase, 298.15 K, some bonds left out, from a machine-learned potential, ±0.6 kcal/mol)

**CC(=O)c1[nH]nnc1C**

bond: radicals formed | enthalpy of homolysis (kcal/mol)
C-C: methyl radical ([CH3]) + Cc1nn[nH]c1[C]=O | 87.8
C-C: acetyl radical (C[C]=O) + Cc1[c][nH]nn1 | 108.0
C-C: CC(=O)c1[c]nn[nH]1 + methyl radical ([CH3]) | 112.0
C-H: [CH2]C(=O)c1[nH]nnc1C + hydrogen atom ([H]) | 96.4
N-H: CC(=O)C1=C(C)N=N[N]1 + hydrogen atom ([H]) | 105.4
C-H: [CH2]c1nn[nH]c1C(C)=O + hydrogen atom ([H]) | 91.4

**CC(=O)c1c(Br)cnc2cc3cncnc3cc12**

C-C: methyl radical ([CH3]) + O=[C]c1c(Br)cnc2cc3cncnc3cc12 | 79.4
C-C: acetyl radical (C[C]=O) + Brc1[c]c2cc3ncncc3cc2nc1 | 93.9
C-Br: CC(=O)c1[c]cnc2cc3cncnc3cc12 + bromine atom ([Br]) | 79.2
C-H: [CH2]C(=O)c1c(Br)cnc2cc3cncnc3cc12 + hydrogen atom ([H]) | 95.5
C-H: CC(=O)c1c(Br)[c]nc2cc3cncnc3cc12 + hydrogen atom ([H]) | 107.2
C-H: CC(=O)c1c(Br)cnc2[c]c3cncnc3cc12 + hydrogen atom ([H]) | 115.6
C-H: CC(=O)c1c(Br)cnc2cc3[c]ncnc3cc12 + hydrogen atom ([H]) | 105.3
C-H: CC(=O)c1c(Br)cnc2cc3cn[c]nc3cc12 + hydrogen atom ([H]) | 108.9
C-H: CC(=O)c1c(Br)cnc2cc3cncnc3[c]c12 + hydrogen atom ([H]) | 115.6

**CC(=O)c1c(C)cc(NN)c2[nH]nnc12**

C-C: methyl radical ([CH3]) + Cc1cc(NN)c2[nH]nnc2c1[C]=O | 84.8
C-C: acetyl radical (C[C]=O) + Cc1[c]c2nn[nH]c2c(NN)c1 | 99.5
C-C: CC(=O)c1[c]cc(NN)c2[nH]nnc12 + methyl radical ([CH3]) | 103.1
C-N: CC(=O)c1c(C)c[c]c2[nH]nnc12 + [NH]N | 87.7
N-N: CC(=O)c1c(C)cc([NH])c2[nH]nnc12 + amino radical ([NH2]) | 51.5
C-H: [CH2]C(=O)c1c(C)cc(NN)c2[nH]nnc12 + hydrogen atom ([H]) | 98.2
C-H: [CH2]c1cc(NN)c2[nH]nnc2c1C(C)=O + hydrogen atom ([H]) | 89.9
C-H: CC(=O)c1c(C)[c]c(NN)c2[nH]nnc12 + hydrogen atom ([H]) | 113.3
N-H: CC(=O)c1c(C)cc([N]N)c2[nH]nnc12 + hydrogen atom ([H]) | 74.6
N-H: CC(=O)c1c(C)cc(N[NH])c2[nH]nnc12 + hydrogen atom ([H]) | 78.1
N-H: CC(=O)c1c(C)cc(NN)c2c1N=N[N]2 + hydrogen atom ([H]) | 90.5

**CC(=O)c1c(C=O)ccc(C=NO)c1[Si](C)(C)C**

C-C: acetyl radical (C[C]=O) + C[Si](C)(C)c1[c]c(C=O)ccc1C=NO | 87.1
C-C: CC(=O)c1[c]ccc(C=NO)c1[Si](C)(C)C + formyl radical ([CH]=O) | 94.0
C-C: CC(=O)c1c([Si](C)(C)C)[c]ccc1C=O + [CH]=NO | 104.1
N-O: CC(=O)c1c(C=O)ccc(C=[N])c1[Si](C)(C)C + hydroxyl radical ([OH]) | 63.3
C-Si: CC(=O)c1[c]c(C=NO)ccc1C=O + C[Si](C)C | 96.9
C-Si: CC(=O)c1c(C=O)ccc(C=NO)c1[Si](C)C + methyl radical ([CH3]) | 88.8
C-H: [CH2]C(=O)c1c(C=O)ccc(C=NO)c1[Si](C)(C)C + hydrogen atom ([H]) | 95.6
C-H: CC(=O)c1c([C]=O)ccc(C=NO)c1[Si](C)(C)C + hydrogen atom ([H]) | 90.8
C-H: CC(=O)c1c(C=O)[c]cc(C=NO)c1[Si](C)(C)C + hydrogen atom ([H]) | 113.1
C-H: CC(=O)c1c(C=O)c[c]c(C=NO)c1[Si](C)(C)C + hydrogen atom ([H]) | 113.8
C-H: CC(=O)c1c(C=O)ccc([C]=NO)c1[Si](C)(C)C + hydrogen atom ([H]) | 100.2
O-H: CC(=O)c1c(C=O)ccc(C=N[O])c1[Si](C)(C)C + hydrogen atom ([H]) | 84.8
C-H: [CH2][Si](C)(C)c1c(C=NO)ccc(C=O)c1C(C)=O + hydrogen atom ([H]) | 101.0

**CC(=O)c1c(C=O)ccc(N)c1C=NO**

C-C: methyl radical ([CH3]) + Nc1ccc(C=O)c([C]=O)c1C=NO | 84.2
C-C: acetyl radical (C[C]=O) + Nc1ccc(C=O)[c]c1C=NO | 92.5
C-C: CC(=O)c1[c]ccc(N)c1C=NO + formyl radical ([CH]=O) | 99.3
C-N: CC(=O)c1c(C=NO)[c]ccc1C=O + amino radical ([NH2]) | 110.6
C-C: CC(=O)c1[c]c(N)ccc1C=O + [CH]=NO | 113.8
N-O: CC(=O)c1c(C=O)ccc(N)c1C=[N] + hydroxyl radical ([OH]) | 62.3
C-H: [CH2]C(=O)c1c(C=O)ccc(N)c1C=NO + hydrogen atom ([H]) | 96.5
C-H: CC(=O)c1c([C]=O)ccc(N)c1C=NO + hydrogen atom ([H]) | 90.7
C-H: CC(=O)c1c(C=O)[c]cc(N)c1C=NO + hydrogen atom ([H]) | 113.2
C-H: CC(=O)c1c(C=O)c[c]c(N)c1C=NO + hydrogen atom ([H]) | 113.9
N-H: CC(=O)c1c(C=O)ccc([NH])c1C=NO + hydrogen atom ([H]) | 96.3
C-H: CC(=O)c1c(C=O)ccc(N)c1[C]=NO + hydrogen atom ([H]) | 104.8
O-H: CC(=O)c1c(C=O)ccc(N)c1C=N[O] + hydrogen atom ([H]) | 86.4

**CC(=O)c1c(CN)cc2cnc3ccc(N)cc3c2c1O**

C-C: methyl radical ([CH3]) + NCc1cc2cnc3ccc(N)cc3c2c(O)c1[C]=O | 82.4
C-C: acetyl radical (C[C]=O) + NCc1[c]c(O)c2c(cnc3ccc(N)cc32)c1 | 100.2
C-C: CC(=O)c1[c]cc2cnc3ccc(N)cc3c2c1O + [CH2]N | 89.1
C-N: [CH2]c1cc2cnc3ccc(N)cc3c2c(O)c1C(C)=O + amino radical ([NH2]) | 72.9
C-N: CC(=O)c1c(CN)cc2cnc3cc[c]cc3c2c1O + amino radical ([NH2]) | 104.9
C-O: CC(=O)c1[c]c2c(cnc3ccc(N)cc32)cc1CN + hydroxyl radical ([OH]) | 110.5
C-H: [CH2]C(=O)c1c(CN)cc2cnc3ccc(N)cc3c2c1O + hydrogen atom ([H]) | 96.1
C-H: CC(=O)c1c([CH]N)cc2cnc3ccc(N)cc3c2c1O + hydrogen atom ([H]) | 79.9
N-H: CC(=O)c1c(C[NH])cc2cnc3ccc(N)cc3c2c1O + hydrogen atom ([H]) | 100.7
C-H: CC(=O)c1c(CN)[c]c2cnc3ccc(N)cc3c2c1O + hydrogen atom ([H]) | 113.6
C-H: CC(=O)c1c(CN)cc2[c]nc3ccc(N)cc3c2c1O + hydrogen atom ([H]) | 105.8
C-H: CC(=O)c1c(CN)cc2cnc3[c]cc(N)cc3c2c1O + hydrogen atom ([H]) | 114.8
C-H: CC(=O)c1c(CN)cc2cnc3c[c]c(N)cc3c2c1O + hydrogen atom ([H]) | 113.2
N-H: CC(=O)c1c(CN)cc2cnc3ccc([NH])cc3c2c1O + hydrogen atom ([H]) | 90.2
C-H: CC(=O)c1c(CN)cc2cnc3ccc(N)[c]c3c2c1O + hydrogen atom ([H]) | 111.9
O-H: CC(=O)c1c(CN)cc2cnc3ccc(N)cc3c2c1[O] + hydrogen atom ([H]) | 86.1